**Proton affinities, calculated (isolated molecules, 298.15 K, ±0.5 kcal/mol)**

**O=CC1CCC1=O**

| ion formed | atom | proton affinity (kcal/mol) |
| --- | --- | --- |
| O=CC1CCC1=[OH+] | O | 193.1 |

**CC(C)C1CCCC1=O**

| ion formed | atom | proton affinity (kcal/mol) |
| --- | --- | --- |
| CC(C)C1CCCC1=[OH+] | O | 201.7 |

**CC1CCC(O)C1=O**

| ion formed | atom | proton affinity (kcal/mol) |
| --- | --- | --- |
| CC1CCC(O)C1=[OH+] | O | 199.7 |
| CC1CCC([OH2+])C1=O | O | 190.2 |